**Calculated tautomers (isolated molecules, 298.15 K, from a machine-learned potential, ±0.5 kcal/mol)**

tautomer A: tautomer B, ΔH (A to B) (kcal/mol), ΔG (A to B) (kcal/mol)
COCOC(O)=COOC: COCOC(=O)COOC, -21.0, -20.5
CC=CC(=O)Cc1ccco1: C=CCC(=O)Cc1ccco1, 3.8, 3.7
C=CC=C(O)Cc1ccco1: C=CCC(=O)Cc1ccco1, -5.1, -5.7
CC=CC(O)=Cc1ccco1: C=CCC(=O)Cc1ccco1, 2.7, 2.1
C=CCC(O)=Cc1ccco1: C=CCC(=O)Cc1ccco1, -3.2, -3.8